Conformers (calculated, isolated molecules, atoms numbered as in the SMILES, hydrogens last, ±0.004 eV)

CN(C)/C=N/Cc1ccc(Cl)cc1:

| conformer | shape | ΔE (eV) |
| --- | --- | --- |
| 1 | C1-N2-C4-N5 -9°; C4-N5-C6-C7 -125°; N5-C6-C7-C8 149° | 0.000 |
| 2 | C1-N2-C4-N5 157°; C4-N5-C6-C7 -116°; N5-C6-C7-C8 -166° | 0.000 |
| 3 | C1-N2-C4-N5 155°; C4-N5-C6-C7 121°; N5-C6-C7-C8 35° | 0.002 |
| 4 | C1-N2-C4-N5 157°; C4-N5-C6-C7 -116°; N5-C6-C7-C8 -180° | 0.002 |
| 5 | C1-N2-C4-N5 -8°; C4-N5-C6-C7 116°; N5-C6-C7-C8 -128° | 0.010 |

CN(C)/C=N\Cc1ccc(Cl)cc1:

| conformer | shape | ΔE (eV) |
| --- | --- | --- |
| 1 | C1-N2-C4-N5 164°; C4-N5-C6-C7 95°; N5-C6-C7-C8 5° | 0.000 |
| 2 | C1-N2-C4-N5 162°; C4-N5-C6-C7 92°; N5-C6-C7-C8 177° | 0.001 |
| 3 | C1-N2-C4-N5 -17°; C4-N5-C6-C7 100°; N5-C6-C7-C8 -179° | 0.001 |

COC(=O)C[P@@H]N:

| conformer | shape | ΔE (eV) |
| --- | --- | --- |
| 1 | C1-O2-C3-O4 -1°; O2-C3-C5-P6 -102°; C3-C5-P6-N7 -53°; C5-P6-N7-H14 30°; hydrogen bond N7-H···O4 2.25 Å | 0.000 |
| 2 | C1-O2-C3-O4 -1°; O2-C3-C5-P6 77°; C3-C5-P6-N7 -61°; C5-P6-N7-H14 30° | 0.059 |
| 3 | C1-O2-C3-O4 0°; O2-C3-C5-P6 -179°; C3-C5-P6-N7 -52°; C5-P6-N7-H14 65° | 0.063 |
| 4 | C1-O2-C3-O4 -1°; O2-C3-C5-P6 71°; C3-C5-P6-N7 -70°; C5-P6-N7-H14 -162° | 0.088 |

15
COC(=O)C[P@@H]N conformer 1, 0.000 eV
C -2.2215 1.1984 0.1956
O -1.5574 -0.0043 -0.2089
C -0.2804 0.1651 -0.5852
O 0.2634 1.2467 -0.6090
C 0.3939 -1.1300 -0.8790
P 1.4813 -1.6241 0.5580
N 2.4509 -0.2665 0.8274
H -2.2250 1.9197 -0.6169
H -1.7197 1.6337 1.0558
H -3.2314 0.9002 0.4505
H 1.0377 -1.0214 -1.7490
H -0.3322 -1.9225 -1.0471
H 0.4882 -1.3731 1.5320
H 2.0638 0.6407 0.6010
H 3.3886 -0.3626 0.4748

15
COC(=O)C[P@@H]N conformer 2, 0.059 eV
C 1.1472 1.5420 1.2440
O 0.8082 0.6337 0.1881
C -0.3934 0.8771 -0.3857
O -1.1176 1.7697 -0.0273
C -0.7058 -0.1237 -1.4480
P -1.2754 -1.7591 -0.7540
N 0.0244 -2.3123 0.1786
H 1.1897 2.5594 0.8652
H 2.1206 1.2245 1.5994
H 0.4090 1.4905 2.0397
H 0.1677 -0.3248 -2.0661
H -1.5089 0.2725 -2.0658
H -2.0493 -1.1822 0.2768
H 0.6220 -1.6279 0.6185
H 0.5616 -3.0393 -0.2633

15
COC(=O)C[P@@H]N conformer 3, 0.063 eV
C 0.2279 -2.4646 -1.1121
O 0.9364 -1.2837 -0.7171
C 0.2039 -0.3970 -0.0260
O -0.9566 -0.5780 0.2509
C 1.0225 0.8164 0.3317
P 0.1486 2.1115 1.3001
N -1.2178 2.3319 0.3224
H -0.1415 -2.9935 -0.2377
H -0.6108 -2.2042 -1.7521
H 0.9489 -3.0683 -1.6505
H 1.9034 0.4884 0.8877
H 1.3923 1.2611 -0.5932
H -0.3112 1.2187 2.3013
H -1.8536 1.5534 0.2367
H -1.6924 3.2078 0.4580

15
COC(=O)C[P@@H]N conformer 4, 0.088 eV
C -1.4966 -1.7311 0.0291
O -0.5224 -0.7556 0.4195
C -0.9142 0.5233 0.2243
O -1.9832 0.8125 -0.2487
C 0.1489 1.4976 0.6209
P 1.6059 1.5085 -0.5246
N 2.2849 0.0031 -0.1621
H -1.7316 -1.6299 -1.0271
H -2.4073 -1.6066 0.6085
H -1.0426 -2.6944 0.2327
H -0.2916 2.4919 0.6208
H 0.5390 1.2676 1.6113
H 0.8344 1.2609 -1.6931
H 3.2425 -0.1142 -0.4432
H 1.7339 -0.8335 -0.2682

CSCCCCCC(C)(C)C:

| conformer | shape | ΔE (eV) |
| --- | --- | --- |
| 1 | C1-S2-C3-C4 70°; S2-C3-C4-C5 178°; C3-C4-C5-C6 -180°; C4-C5-C6-C7 180°; C5-C6-C7-C8 180° | 0.000 |
| 2 | C1-S2-C3-C4 -66°; S2-C3-C4-C5 -62°; C3-C4-C5-C6 -177°; C4-C5-C6-C7 -180°; C5-C6-C7-C8 -180° | 0.005 |
| 3 | C1-S2-C3-C4 -176°; S2-C3-C4-C5 -58°; C3-C4-C5-C6 -56°; C4-C5-C6-C7 -176°; C5-C6-C7-C8 -179° | 0.013 |
| 4 | C1-S2-C3-C4 179°; S2-C3-C4-C5 66°; C3-C4-C5-C6 176°; C4-C5-C6-C7 -179°; C5-C6-C7-C8 179° | 0.017 |
| 5 | C1-S2-C3-C4 64°; S2-C3-C4-C5 56°; C3-C4-C5-C6 55°; C4-C5-C6-C7 60°; C5-C6-C7-C8 175° | 0.018 |

CS(=O)(=O)[C@@H]1C[C@@H]1CCl:

| conformer | shape | ΔE (eV) |
| --- | --- | --- |
| 1 | C1-S2-C5-C6 152°; C6-C7-C8-Cl9 -158° | 0.000 |
| 2 | C1-S2-C5-C6 -91°; C6-C7-C8-Cl9 87° | 0.067 |
| 3 | C1-S2-C5-C6 145°; C6-C7-C8-Cl9 84° | 0.076 |
| 4 | C1-S2-C5-C6 -82°; C6-C7-C8-Cl9 -156° | 0.114 |
| 5 | C1-S2-C5-C6 -14°; C6-C7-C8-Cl9 84° | 0.227 |

18
CS(=O)(=O)[C@@H]1C[C@@H]1CCl conformer 1, 0.000 eV
C -1.0928 1.5416 -1.3485
S 0.5456 0.9685 -1.0478
O 0.7514 -0.2312 -1.8110
O 1.4387 2.0762 -1.2101
C 0.5523 0.5486 0.6583
C 1.5146 -0.5298 1.0800
C 0.0397 -0.7535 1.2244
C -0.6259 -1.8169 0.4098
Cl -2.3871 -1.5014 0.2667
H -1.2834 2.4034 -0.7146
H -1.1161 1.8328 -2.3962
H -1.7955 0.7374 -1.1517
H 0.4713 1.4294 1.2790
H 2.0061 -1.0557 0.2740
H 2.1095 -0.3500 1.9610
H -0.3647 -0.6481 2.2221
H -0.5347 -2.7806 0.9017
H -0.2291 -1.8706 -0.5971

18
CS(=O)(=O)[C@@H]1C[C@@H]1CCl conformer 2, 0.067 eV
C 0.7281 -2.5686 0.1798
S 0.6797 -0.9084 0.7775
O 1.8555 -0.2369 0.2992
O 0.4010 -0.9468 2.1823
C -0.7253 -0.2489 -0.0410
C -0.5697 0.4348 -1.3724
C -0.9305 1.2435 -0.1673
C 0.0308 2.2410 0.4041
Cl -0.1834 3.8069 -0.4378
H 1.6071 -3.0201 0.6340
H 0.8245 -2.5537 -0.9020
H -0.1705 -3.0900 0.4965
H -1.6075 -0.8428 0.1545
H -1.3197 0.2461 -2.1244
H 0.4461 0.5415 -1.7266
H -1.9675 1.5381 -0.0821
H -0.1615 2.4235 1.4569
H 1.0628 1.9408 0.2688

18
CS(=O)(=O)[C@@H]1C[C@@H]1CCl conformer 3, 0.076 eV
C -0.6212 -1.5977 1.5466
S -0.4388 0.1578 1.5025
O 0.0041 0.5831 2.7956
O -1.6357 0.7109 0.9342
C 0.8885 0.4143 0.3829
C 0.8308 1.6325 -0.5003
C 0.7649 0.2760 -1.1206
C -0.4912 -0.1876 -1.7922
Cl -0.5281 0.4249 -3.4728
H 0.3145 -2.0434 1.8729
H -0.9113 -1.9564 0.5630
H -1.4067 -1.7982 2.2717
H 1.8343 0.1486 0.8331
H 1.7327 2.2151 -0.5954
H -0.0955 2.1889 -0.4711
H 1.6712 -0.0819 -1.5904
H -1.3796 0.1844 -1.2949
H -0.5329 -1.2714 -1.8648

18
CS(=O)(=O)[C@@H]1C[C@@H]1CCl conformer 4, 0.114 eV
C 2.4775 -0.1390 -0.8350
S 0.7476 0.0414 -1.1446
O 0.5826 1.0590 -2.1359
O 0.2090 -1.2733 -1.3570
C 0.1556 0.6507 0.3924
C -0.1207 -0.3199 1.5100
C -1.2560 0.4220 0.8706
C -2.2967 -0.3183 0.0882
Cl -3.0863 0.7704 -1.0879
H 2.6256 -0.8406 -0.0193
H 2.8998 -0.5323 -1.7571
H 2.9063 0.8335 -0.6102
H 0.5924 1.6119 0.6242
H -0.0284 -1.3654 1.2505
H 0.1923 -0.0467 2.5057
H -1.6465 1.2654 1.4235
H -3.0773 -0.6746 0.7542
H -1.8766 -1.1444 -0.4725

CS(=O)(=O)[C@@H]1C[C@H]1CCl:

| conformer | shape | ΔE (eV) |
| --- | --- | --- |
| 1 | C1-S2-C5-C6 148°; C6-C7-C8-Cl9 149° | 0.000 |
| 2 | C1-S2-C5-C6 -82°; C6-C7-C8-Cl9 34° | 0.030 |
| 3 | C1-S2-C5-C6 -83°; C6-C7-C8-Cl9 -83° | 0.050 |
| 4 | C1-S2-C5-C6 148°; C6-C7-C8-Cl9 -82° | 0.066 |

18
CS(=O)(=O)[C@@H]1C[C@H]1CCl conformer 1, 0.000 eV
C 1.2679 1.7494 1.0713
S 1.7181 0.2611 0.2382
O 2.6784 -0.4311 1.0444
O 2.0219 0.5867 -1.1267
C 0.2278 -0.6610 0.2371
C -0.0066 -1.5807 -0.9297
C -0.8154 -0.3263 -0.7877
C -2.2476 -0.4097 -0.3766
Cl -2.7212 1.0422 0.5615
H 0.4584 2.2313 0.5306
H 0.9738 1.5087 2.0893
H 2.1589 2.3731 1.0710
H -0.0856 -0.9758 1.2230
H -0.4729 -2.5277 -0.7034
H 0.7453 -1.5909 -1.7038
H -0.5608 0.4738 -1.4695
H -2.4284 -1.2687 0.2649
H -2.9122 -0.4542 -1.2338

18
CS(=O)(=O)[C@@H]1C[C@H]1CCl conformer 2, 0.030 eV
C 1.4708 0.6020 2.2268
S 0.0690 1.0441 1.2506
O 0.4133 2.2086 0.4839
O -1.0803 1.0618 2.1059
C -0.0907 -0.2976 0.1388
C 0.7774 -0.3335 -1.0929
C -0.6678 0.0238 -1.2086
C -1.6898 -0.8770 -1.8426
Cl -1.3595 -2.6107 -1.5730
H 1.6047 1.4089 2.9434
H 1.2626 -0.3309 2.7432
H 2.3406 0.5159 1.5821
H -0.3707 -1.2283 0.6109
H 1.4866 0.4704 -1.2191
H 1.0877 -1.3150 -1.4171
H -0.8676 1.0749 -1.3761
H -1.7075 -0.7325 -2.9190
H -2.6787 -0.6848 -1.4370

18
CS(=O)(=O)[C@@H]1C[C@H]1CCl conformer 3, 0.050 eV
C 2.6111 0.1918 -0.8776
S 1.3362 0.9572 0.0728
O 0.7906 2.0354 -0.7006
O 1.8492 1.1992 1.3881
C 0.1100 -0.2895 0.1865
C -0.8647 -0.4703 -0.9462
C -1.3144 0.1838 0.3186
C -2.1870 -0.5594 1.2771
Cl -3.9013 -0.4669 0.7778
H 2.9812 -0.6760 -0.3387
H 3.3975 0.9358 -0.9794
H 2.2159 -0.0811 -1.8517
H 0.4272 -1.1464 0.7647
H -1.1952 -1.4797 -1.1432
H -0.7391 0.1696 -1.8062
H -1.4602 1.2539 0.2700
H -2.1286 -0.1425 2.2777
H -1.9283 -1.6148 1.3102

18
CS(=O)(=O)[C@@H]1C[C@H]1CCl conformer 4, 0.066 eV
C 0.3967 -0.4506 -2.4137
S 0.1970 -1.4708 -0.9870
O 1.2320 -2.4601 -1.0026
O -1.1810 -1.8637 -0.9138
C 0.5062 -0.3735 0.3444
C -0.2447 -0.6351 1.6231
C -0.5965 0.5524 0.7903
C -0.2016 1.9199 1.2463
Cl -1.3732 2.5535 2.4384
H 0.2288 -1.0965 -3.2723
H -0.3409 0.3464 -2.3881
H 1.4099 -0.0580 -2.4307
H 1.5361 -0.0496 0.4013
H -0.9366 -1.4628 1.6207
H 0.3026 -0.4696 2.5389
H -1.5251 0.4804 0.2403
H -0.1778 2.6323 0.4265
H 0.7681 1.9052 1.7380